Calculated positions (Å), relaxed molecules. Atoms in the order of the SMILES, hydrogens last

21
C8H7F3O3
O -1.99 0.68 -0.47
C -0.72 0.86 -0.05
C 0.13 -0.11 0.33
C -0.15 -1.52 0.35
C 0.60 -2.60 0.70
C -0.23 -3.75 0.50
C -1.42 -3.30 0.05
O -1.40 -1.93 -0.05
C -0.41 2.32 -0.04
O 0.92 2.58 0.43
C 1.78 2.99 -0.51
F 1.90 2.13 -1.53
F 2.97 3.13 0.06
F 1.44 4.17 -1.04
H -2.20 -0.26 -0.46
H 1.12 0.19 0.66
H 1.61 -2.58 1.05
H 0.03 -4.78 0.67
H -2.34 -3.77 -0.23
H -1.09 2.84 0.63
H -0.55 2.72 -1.05

Bonds of each atom but hydrogen, with their lengths:
O1: C2 1.35, H15 0.96
C2: O1 1.35, C3 1.34, C9 1.49
C3: C2 1.34, C4 1.44, H16 1.09
C4: C3 1.44, C5 1.36, O8 1.37
C5: C4 1.36, C6 1.43, H17 1.07
C6: C5 1.43, C7 1.35, H18 1.08
C7: C6 1.35, O8 1.37, H19 1.07
O8: C4 1.37, C7 1.37
C9: C2 1.49, O10 1.43, H20 1.09, H21 1.10
O10: C9 1.43, C11 1.34
C11: O10 1.34, F12 1.34, F13 1.33, F14 1.34
F12: C11 1.34
F13: C11 1.33
F14: C11 1.34

Double bond: C2=C3
Aromatic bonds: C4:C5, C4:O8, C5:C6, C6:C7, C7:O8

C2=C3 Z: O1 and C4 on the same side

SMILES: O/C(=C\c1ccco1)COC(F)(F)F

---

10
C3H5FO
C -1.25 0.44 -0.80
C 0.05 0.29 -0.60
C 0.65 -0.65 0.40
O 1.45 0.00 1.32
F -0.35 -1.33 1.06
H -1.97 -0.15 -0.24
H -1.63 1.15 -1.52
H 0.78 0.87 -1.16
H 1.28 -1.40 -0.07
H 0.98 0.78 1.62

Bonds of each atom but hydrogen, with their lengths:
C1: C2 1.32, H6 1.09, H7 1.08
C2: C1 1.32, C3 1.50, H8 1.09
C3: C2 1.50, O4 1.38, F5 1.38, H9 1.09
O4: C3 1.38, H10 0.96
F5: C3 1.38

Double bond: C1=C2

C3 [C@@H]: H9, O4, F5 clockwise seen from C2

SMILES: C=C[C@@H](O)F

---

15
C7H5NOS
N -1.99 -1.76 -1.64
C -2.06 -0.71 -1.15
C -2.17 0.60 -0.54
O -1.32 1.61 -1.07
C -1.04 1.15 0.25
C 0.22 0.41 0.44
C 1.03 -0.15 -0.51
C 2.16 -0.80 0.06
C 2.18 -0.72 1.42
S 0.83 0.15 2.02
H -3.18 0.91 -0.32
H -1.31 1.85 1.03
H 0.82 -0.08 -1.57
H 2.91 -1.31 -0.52
H 2.91 -1.13 2.10

Bonds of each atom but hydrogen, with their lengths:
N1: C2 1.16
C2: N1 1.16, C3 1.45
C3: C2 1.45, O4 1.42, C5 1.48, H11 1.08
O4: C3 1.42, C5 1.43
C5: C3 1.48, O4 1.43, C6 1.47, H12 1.08
C6: C5 1.47, C7 1.37, S10 1.71
C7: C6 1.37, C8 1.42, H13 1.08
C8: C7 1.42, C9 1.36, H14 1.08
C9: C8 1.36, S10 1.71, H15 1.08
S10: C6 1.71, C9 1.71

Triple bond: N1#C2
Aromatic bonds: C6:C7, C6:S10, C7:C8, C8:C9, C9:S10

SMILES: N#C[C@@H]1O[C@@H]1c1cccs1

---

19
C5H11FN2
C 0.86 2.43 -0.49
N 1.09 1.08 -0.02
C 2.13 0.34 -0.71
C 0.03 0.38 0.47
N -0.01 -0.89 0.51
C -1.20 -1.46 1.11
C -2.05 -2.13 0.07
F -2.61 -1.17 -0.77
H 0.09 2.90 0.11
H 1.77 3.01 -0.40
H 0.54 2.45 -1.54
H 3.02 0.96 -0.77
H 2.35 -0.56 -0.15
H 1.82 0.06 -1.72
H -0.77 1.01 0.86
H -0.91 -2.22 1.84
H -1.81 -0.72 1.64
H -1.45 -2.80 -0.55
H -2.88 -2.68 0.52

Bonds of each atom but hydrogen, with their lengths:
C1: N2 1.45, H9 1.08, H10 1.08, H11 1.10
N2: C1 1.45, C3 1.45, C4 1.36
C3: N2 1.45, H12 1.09, H13 1.08, H14 1.09
C4: N2 1.36, N5 1.27, H15 1.09
N5: C4 1.27, C6 1.45
C6: N5 1.45, C7 1.50, H16 1.09, H17 1.10
C7: C6 1.50, F8 1.39, H18 1.09, H19 1.09
F8: C7 1.39

Double bond: C4=N5

C4=N5 E: N2 and C6 on opposite sides

SMILES: CN(C)/C=N/CCF

---

29
C12H16O
C 0.24 -5.26 -1.28
C 0.53 -3.84 -1.14
C 0.77 -2.66 -1.03
C 1.05 -1.25 -0.85
C 1.91 -0.89 0.38
C 1.56 0.58 0.64
C 0.04 0.64 0.43
C -0.54 2.00 0.13
C -2.07 2.19 0.10
C -1.86 3.57 0.75
C -0.48 3.08 1.23
C -0.21 -0.38 -0.67
O -1.22 -0.49 -1.32
H 0.75 -5.84 -0.51
H -0.83 -5.44 -1.19
H 0.57 -5.63 -2.25
H 1.54 -0.85 -1.74
H 1.59 -1.50 1.22
H 2.97 -1.06 0.21
H 1.86 0.92 1.62
H 2.05 1.22 -0.10
H -0.45 0.23 1.32
H -0.10 2.39 -0.79
H -2.55 1.50 0.78
H -2.56 2.13 -0.87
H -2.58 3.90 1.50
H -1.76 4.35 0.00
H 0.35 3.78 1.23
H -0.56 2.62 2.22

Bonds of each atom but hydrogen, with their lengths:
C1: C2 1.46, H14 1.09, H15 1.09, H16 1.09
C2: C1 1.46, C3 1.21
C3: C2 1.21, C4 1.45
C4: C3 1.45, C5 1.54, C12 1.54, H17 1.09
C5: C4 1.54, C6 1.53, H18 1.09, H19 1.09
C6: C5 1.53, C7 1.54, H20 1.08, H21 1.09
C7: C6 1.54, C8 1.51, C12 1.52, H22 1.10
C8: C7 1.51, C9 1.54, C11 1.54, H23 1.09
C9: C8 1.54, C10 1.54, H24 1.08, H25 1.09
C10: C9 1.54, C11 1.54, H26 1.09, H27 1.09
C11: C8 1.54, C10 1.54, H28 1.09, H29 1.09
C12: C4 1.54, C7 1.52, O13 1.21
O13: C12 1.21

Double bond: C12=O13
Triple bond: C2#C3

C7 [C@@H]: H22, C8, C12 clockwise seen from C6

SMILES: CC#C[C@@H]1CC[C@@H](C2CCC2)C1=O

---

31
C13H14N2O2
C -3.47 -3.95 0.33
O -2.53 -3.65 1.34
C -1.66 -2.64 1.10
C -1.62 -1.91 -0.09
C -0.69 -0.88 -0.23
C 0.21 -0.58 0.79
C 1.18 0.52 0.62
C 2.35 0.62 1.37
C 3.17 1.70 1.12
N 2.90 2.62 0.19
C 1.78 2.44 -0.50
C 1.45 3.45 -1.56
C 0.57 2.91 -2.68
O -0.75 2.63 -2.25
N 0.91 1.44 -0.32
C 0.16 -1.33 1.97
C -0.77 -2.34 2.13
H -4.11 -3.09 0.12
H -4.07 -4.77 0.72
H -2.98 -4.27 -0.59
H -2.30 -2.12 -0.90
H -0.66 -0.32 -1.15
H 2.62 -0.12 2.11
H 4.09 1.84 1.67
H 2.39 3.83 -1.96
H 0.94 4.29 -1.09
H 0.49 3.65 -3.47
H 1.03 2.01 -3.10
H -0.65 2.04 -1.49
H 0.82 -1.10 2.79
H -0.82 -2.91 3.04

Bonds of each atom but hydrogen, with their lengths:
C1: O2 1.41, H18 1.09, H19 1.09, H20 1.09
O2: C1 1.41, C3 1.35
C3: O2 1.35, C4 1.40, C17 1.39
C4: C3 1.40, C5 1.39, H21 1.08
C5: C4 1.39, C6 1.39, H22 1.08
C6: C5 1.39, C7 1.48, C16 1.40
C7: C6 1.48, C8 1.39, N15 1.34
C8: C7 1.39, C9 1.38, H23 1.08
C9: C8 1.38, N10 1.34, H24 1.08
N10: C9 1.34, C11 1.33
C11: N10 1.33, C12 1.50, N15 1.34
C12: C11 1.50, C13 1.52, H25 1.09, H26 1.09
C13: C12 1.52, O14 1.42, H27 1.09, H28 1.09
O14: C13 1.42, H29 0.97
N15: C7 1.34, C11 1.34
C16: C6 1.40, C17 1.38, H30 1.08
C17: C3 1.39, C16 1.38, H31 1.07

Aromatic bonds: C3:C4, C3:C17, C4:C5, C5:C6, C6:C16, C7:C8, C7:N15, C8:C9, C9:N10, N10:C11, C11:N15, C16:C17

SMILES: COc1ccc(-c2ccnc(CCO)n2)cc1

---

23
C6H13BO3
C 0.16 -0.82 2.18
C -0.49 -0.42 0.86
C -1.47 0.72 1.10
C -1.22 -1.62 0.26
C 0.62 -0.04 -0.09
O 1.27 1.21 0.12
C 0.52 1.03 -1.12
B 1.43 0.95 -2.39
O 0.95 0.87 -3.66
O 2.77 0.94 -2.23
H 0.69 0.03 2.62
H 0.88 -1.63 2.04
H -0.59 -1.15 2.89
H -0.94 1.63 1.38
H -2.15 0.46 1.91
H -2.07 0.93 0.21
H -2.02 -1.95 0.93
H -1.67 -1.37 -0.70
H -0.55 -2.46 0.11
H 1.31 -0.85 -0.30
H -0.41 1.59 -1.12
H -0.01 0.88 -3.71
H 2.98 1.06 -1.30

Bonds of each atom but hydrogen, with their lengths:
C1: C2 1.52, H11 1.09, H12 1.09, H13 1.08
C2: C1 1.52, C3 1.52, C4 1.53, C5 1.51
C3: C2 1.52, H14 1.09, H15 1.09, H16 1.09
C4: C2 1.53, H17 1.09, H18 1.09, H19 1.08
C5: C2 1.51, O6 1.42, C7 1.49, H20 1.08
O6: C5 1.42, C7 1.46
C7: C5 1.49, O6 1.46, B8 1.56, H21 1.09
B8: C7 1.56, O9 1.36, O10 1.35
O9: B8 1.36, H22 0.96
O10: B8 1.35, H23 0.96

SMILES: CC(C)(C)[C@@H]1O[C@H]1B(O)O

---

32
C13H18O
C -0.26 -3.60 -1.55
O -1.57 -3.12 -1.30
C -1.72 -1.78 -1.15
C -3.02 -1.34 -0.88
C -3.26 0.02 -0.72
C -2.22 0.94 -0.82
C -0.92 0.50 -1.06
C 0.19 1.47 -1.19
C 1.16 1.74 -0.30
C 1.41 1.22 1.10
C 1.88 2.41 1.94
C 2.54 0.19 1.03
C 0.19 0.61 1.78
C -0.68 -0.86 -1.24
H 0.41 -3.35 -0.73
H 0.13 -3.18 -2.48
H -0.35 -4.67 -1.64
H -3.81 -2.07 -0.80
H -4.26 0.36 -0.51
H -2.41 2.00 -0.68
H 0.24 2.00 -2.13
H 1.91 2.46 -0.63
H 1.10 3.17 2.01
H 2.13 2.08 2.95
H 2.77 2.88 1.51
H 2.80 -0.14 2.04
H 2.22 -0.69 0.46
H 3.43 0.60 0.56
H 0.44 0.37 2.81
H -0.65 1.30 1.78
H -0.14 -0.31 1.29
H 0.33 -1.18 -1.45

Bonds of each atom but hydrogen, with their lengths:
C1: O2 1.42, H15 1.09, H16 1.09, H17 1.08
O2: C1 1.42, C3 1.36
C3: O2 1.36, C4 1.40, C14 1.39
C4: C3 1.40, C5 1.39, H18 1.08
C5: C4 1.39, C6 1.39, H19 1.08
C6: C5 1.39, C7 1.39, H20 1.09
C7: C6 1.39, C8 1.48, C14 1.39
C8: C7 1.48, C9 1.34, H21 1.08
C9: C8 1.34, C10 1.51, H22 1.09
C10: C9 1.51, C11 1.53, C12 1.53, C13 1.52
C11: C10 1.53, H23 1.09, H24 1.09, H25 1.09
C12: C10 1.53, H26 1.09, H27 1.10, H28 1.09
C13: C10 1.52, H29 1.09, H30 1.09, H31 1.09
C14: C3 1.39, C7 1.39, H32 1.08

Double bond: C8=C9
Aromatic bonds: C3:C4, C3:C14, C4:C5, C5:C6, C6:C7, C7:C14

C8=C9 Z: C7 and C10 on the same side

SMILES: COc1cccc(/C=C\C(C)(C)C)c1